Conformers, computed (gas phase, atoms numbered as in the SMILES, hydrogens last, from a machine-learned potential, ±0.4 kJ/mol)

C=C[C@@H](CN)S/C=C\S(C)(=O)=O

| conformer | shape | ΔE (kJ/mol) |
| --- | --- | --- |
| 1 | C1-C2-C3-C4 121°; C2-C3-C4-N5 -63°; C3-C4-N5-H19 -63°; C2-C3-S6-C7 62°; C3-S6-C7-C8 168° | 0.00 |
| 2 | C1-C2-C3-C4 124°; C2-C3-C4-N5 -175°; C3-C4-N5-H19 58°; C2-C3-S6-C7 64°; C3-S6-C7-C8 169° | 1.12 |
| 3 | C1-C2-C3-C4 -16°; C2-C3-C4-N5 -68°; C3-C4-N5-H19 67°; C2-C3-S6-C7 -59°; C3-S6-C7-C8 -166° | 3.71 |
| 4 | C1-C2-C3-C4 -6°; C2-C3-C4-N5 -178°; C3-C4-N5-H19 -79°; C2-C3-S6-C7 145°; C3-S6-C7-C8 142° | 7.74 |
| 5 | C1-C2-C3-C4 116°; C2-C3-C4-N5 178°; C3-C4-N5-H19 163°; C2-C3-S6-C7 152°; C3-S6-C7-C8 143° | 8.24 |

CP(C)[C@@H](O)/C=C/C1CC1

| conformer | shape | ΔE (kJ/mol) |
| --- | --- | --- |
| 1 | C1-P2-C4-O5 171°; P2-C4-O5-H18 173°; P2-C4-C6-C7 -101°; C6-C7-C8-C9 145° | 0.00 |
| 2 | C1-P2-C4-O5 -171°; P2-C4-O5-H18 179°; P2-C4-C6-C7 -101°; C6-C7-C8-C9 146° | 1.03 |
| 3 | C1-P2-C4-O5 178°; P2-C4-O5-H18 -45°; P2-C4-C6-C7 -110°; C6-C7-C8-C9 -93° | 2.58 |
| 4 | C1-P2-C4-O5 65°; P2-C4-O5-H18 170°; P2-C4-C6-C7 116°; C6-C7-C8-C9 -28° | 3.04 |
| 5 | C1-P2-C4-O5 -82°; P2-C4-O5-H18 -42°; P2-C4-C6-C7 101°; C6-C7-C8-C9 -25° | 3.49 |

CP(C)[C@@H](O)/C=C\C1CC1

| conformer | shape | ΔE (kJ/mol) |
| --- | --- | --- |
| 1 | C1-P2-C4-O5 177°; P2-C4-O5-H18 -44°; P2-C4-C6-C7 98°; C6-C7-C8-C9 149° | 0.00 |
| 2 | C1-P2-C4-O5 -52°; P2-C4-O5-H18 174°; P2-C4-C6-C7 -98°; C6-C7-C8-C9 146° | 2.32 |
| 3 | C1-P2-C4-O5 177°; P2-C4-O5-H18 -44°; P2-C4-C6-C7 101°; C6-C7-C8-C9 128° | 7.18 |
| 4 | C1-P2-C4-O5 -55°; P2-C4-O5-H18 177°; P2-C4-C6-C7 93°; C6-C7-C8-C9 75° | 8.85 |
| 5 | C1-P2-C4-O5 -53°; P2-C4-O5-H18 81°; P2-C4-C6-C7 -122°; C6-C7-C8-C9 159° | 10.62 |

CO/C(CF)=N/Cc1ccc([N+](=O)[O-])cc1

| conformer | shape | ΔE (kJ/mol) |
| --- | --- | --- |
| 1 | C1-O2-C3-C4 -177°; O2-C3-C4-F5 -131°; C3-N6-C7-C8 151°; N6-C7-C8-C9 -166°; C10-C11-N12-O13 -179° | 0.00 |
| 2 | C1-O2-C3-C4 178°; O2-C3-C4-F5 127°; C3-N6-C7-C8 111°; N6-C7-C8-C9 62°; C10-C11-N12-O13 -180° | 1.05 |
| 3 | C1-O2-C3-C4 -175°; O2-C3-C4-F5 -141°; C3-N6-C7-C8 66°; N6-C7-C8-C9 53°; C10-C11-N12-O13 0° | 2.87 |

CO/C(CF)=N\Cc1ccc([N+](=O)[O-])cc1

| conformer | shape | ΔE (kJ/mol) |
| --- | --- | --- |
| 1 | C1-O2-C3-C4 0°; O2-C3-C4-F5 61°; C3-N6-C7-C8 -179°; N6-C7-C8-C9 173°; C10-C11-N12-O13 179° | 0.00 |
| 2 | C1-O2-C3-C4 -3°; O2-C3-C4-F5 -58°; C3-N6-C7-C8 85°; N6-C7-C8-C9 -112°; C10-C11-N12-O13 0° | 2.77 |
| 3 | C1-O2-C3-C4 0°; O2-C3-C4-F5 59°; C3-N6-C7-C8 -81°; N6-C7-C8-C9 124°; C10-C11-N12-O13 -180° | 2.97 |

CCc1ccc2c(OCF)ccc(C)c2n1

| conformer | shape | ΔE (kJ/mol) |
| --- | --- | --- |
| 1 | C1-C2-C3-C4 89°; C6-C7-O8-C9 163°; C7-O8-C9-F10 78° | 0.00 |
| 2 | C1-C2-C3-C4 91°; C6-C7-O8-C9 -162°; C7-O8-C9-F10 -78° | 0.01 |